Calculated conformers (isolated molecules, atoms numbered as in the SMILES, hydrogens last, from a machine-learned potential, ±0.004 eV):

Fc1ccc(-c2cccnc2CCl)cc1:

conformer	shape	ΔE (eV)
1	C4-C5-C6-C7 53°; N10-C11-C12-Cl13 84°	0.000
2	C4-C5-C6-C7 83°; N10-C11-C12-Cl13 -96°	0.041
3	C4-C5-C6-C7 90°; N10-C11-C12-Cl13 0°	0.186

CC(C)(C(F)F)[C@@]12CC[C@@H](N)O[C@H]1[C@@H](F)[C@@H](C=O)N2:

conformer	shape	ΔE (eV)
1	C1-C2-C4-F5 -50°; C1-C2-C7-C8 27°; C9-C10-N11-H32 62°; C14-C16-C17-O18 134°; C2 on C7 axial; N19 on C7 equatorial; N11 on C10 equatorial; C14 on C13 equatorial	0.000
2	C1-C2-C4-F5 161°; C1-C2-C7-C8 152°; C9-C10-N11-H32 179°; C14-C16-C17-O18 135°; C2 on C7 axial; N19 on C7 equatorial; N11 on C10 equatorial; C14 on C13 equatorial	0.072
3	C1-C2-C4-F5 -50°; C1-C2-C7-C8 -37°; C9-C10-N11-H32 60°; C14-C16-C17-O18 -91°; C2 on C7 axial; N19 on C7 equatorial; N11 on C10 equatorial; C14 on C13 equatorial	0.101
4	C1-C2-C4-F5 -46°; C1-C2-C7-C8 78°; C9-C10-N11-H32 -180°; C14-C16-C17-O18 121°; C2 on C7 axial; N19 on C7 equatorial; N11 on C10 equatorial; C14 on C13 equatorial	0.122
5	C1-C2-C4-F5 -160°; C1-C2-C7-C8 -168°; C9-C10-N11-H32 58°; C14-C16-C17-O18 -93°; C2 on C7 axial; N19 on C7 equatorial; N11 on C10 equatorial; C14 on C13 equatorial	0.158